Computed tautomers (gas phase, 298.15 K, ±2 kJ/mol)

tautomer A: tautomer B; ΔH (A to B) (kJ/mol); ΔG (A to B) (kJ/mol); B at equilibrium (%)
CCC(=N)C(O)OCCl: CCC(N)C(=O)OCCl; -60.8; -62.5; >99
CCC(N)=C(O)OCCl: CCC(N)C(=O)OCCl; -100.8; -99.5; >99
CC=C(N)C(O)OCCl: CCC(N)C(=O)OCCl; -74.4; -73.5; >99
CCC(=N)C(O)OCF: CCC(N)C(=O)OCF; -61.4; -63.2; >99
CC=C(N)C(O)OCF: CCC(N)C(=O)OCF; -73.9; -73.4; >99
CCC(N)=C(O)OCF: CCC(N)C(=O)OCF; -87.1; -87.4; >99
CCC(=N)C(O)OCN(C)C: CCC(N)C(=O)OCN(C)C; -76.8; -78.8; >99
CC=C(N)C(O)OCN(C)C: CCC(N)C(=O)OCN(C)C; -88.7; -91.4; >99
CCC(N)=C(O)OCN(C)C: CCC(N)C(=O)OCN(C)C; -100.9; -103.5; >99
CC=C(N)C(O)OCS: CCC(N)C(=O)OCS; -89.2; -88.6; >99
CCC(=N)C(O)OCS: CCC(N)C(=O)OCS; -73.7; -74.6; >99
CCC(N)=C(O)OCS: CCC(N)C(=O)OCS; -108.7; -107.4; >99
CC=C(N)C(O)OCSC: CCC(N)C(=O)OCSC; -88.0; -88.3; >99
CCC(N)=C(O)OCSC: CCC(N)C(=O)OCSC; -105.0; -103.7; >99
CCC(=N)C(O)OCSC: CCC(N)C(=O)OCSC; -78.7; -78.5; >99
CCC(N)=C(O)OCc1ccccc1: CCC(N)C(=O)OCc1ccccc1; -103.6; -101.3; >99
CCC(=N)C(O)OCc1ccccc1: CCC(N)C(=O)OCc1ccccc1; -80.6; -79.1; >99
CC=C(N)C(O)OCc1ccccc1: CCC(N)C(=O)OCc1ccccc1; -90.4; -87.0; >99
CCCOC(O)C(=N)C(=O)O: CCCOC(=O)C(N)C(=O)O; -89.0; -89.1; >99
CCCOC(=O)C(=N)C(O)O: CCCOC(=O)C(N)C(=O)O; -91.6; -87.7; >99
CCCOC(O)=C(N)C(=O)O: CCCOC(=O)C(N)C(=O)O; -38.3; -40.5; >99
CCCOC(=O)C(N)=C(O)O: CCCOC(=O)C(N)C(=O)O; -26.2; -27.8; >99
CCCOC(O)=C(N)C(C)(C)C: CCCOC(=O)C(N)C(C)(C)C; -111.6; -111.1; >99
CCCOC(O)C(=N)C(C)(C)C: CCCOC(=O)C(N)C(C)(C)C; -83.1; -82.6; >99
C=C(O)C(N)C(=O)OCCC: CCCOC(=O)C(N)C(C)=O; -42.4; -45.5; >99
C=C(O)C(=N)C(O)OCCC: CCCOC(=O)C(N)C(C)=O; -121.2; -127.4; >99
CCCOC(O)C(=N)C(C)=O: CCCOC(=O)C(N)C(C)=O; -90.4; -89.5; >99
CCCOC(O)C(=N)C(C)C: CCCOC(=O)C(N)C(C)C; -80.5; -80.9; >99
CCCOC(O)=C(N)C(C)C: CCCOC(=O)C(N)C(C)C; -112.1; -110.2; >99
CCCOC(O)C(N)=C(C)C: CCCOC(=O)C(N)C(C)C; -100.0; -98.1; >99
CCCOC(O)=C(N)C(F)(F)F: CCCOC(=O)C(N)C(F)(F)F; -86.9; -87.2; >99
CCCOC(O)C(=N)C(F)(F)F: CCCOC(=O)C(N)C(F)(F)F; -100.3; -100.4; >99
CCCOC(O)C(=N)C=O: CCCOC(=O)C(N)C=O; -89.0; -89.8; >99
CCCOC(=O)C(N)=CO: CCCOC(=O)C(N)C=O; 6.0; 5.8; 9
CCCOC(=O)C(=N)CO: CCCOC(=O)C(N)C=O; -13.7; -14.8; >99